Enthalpies of homolysis, computed (isolated molecules, 298.15 K, some bonds left out, ±0.02 eV):

O=CN1CCOC(S)C1:

bond: radicals formed; enthalpy of homolysis (eV)
C-H: O=CN1C[CH]OC(S)C1 + [H]; 4.240
C-H: O=CN1[CH]COC(S)C1 + [H]; 4.112
C-H: O=[C]N1CCOC(S)C1 + [H]; 4.102
C-H: O=CN1CCO[C](S)C1 + [H]; 4.081
C-N: [CH]=O + SC1C[N]CCO1; 4.070
C-H: O=CN1[CH]C(S)OCC1 + [H]; 4.030
S-H: O=CN1CCOC([S])C1 + [H]; 3.822
C-S: O=CN1C[CH]OCC1 + [SH]; 3.182

O=CN1CCOC(c2ccccc2)C1:

C-H: O=CN1CCOC(c2cc[c]cc2)C1 + [H]; 4.892
C-H: O=CN1CCOC(c2[c]cccc2)C1 + [H]; 4.889
C-H: O=CN1CCOC(c2c[c]ccc2)C1 + [H]; 4.878
C-C: O=CN1C[CH]OCC1 + [c]1ccccc1; 4.411
C-H: O=CN1C[CH]OC(c2ccccc2)C1 + [H]; 4.224
C-H: O=CN1[CH]C(c2ccccc2)OCC1 + [H]; 4.137
C-H: O=CN1[CH]COC(c2ccccc2)C1 + [H]; 4.097
C-H: O=[C]N1CCOC(c2ccccc2)C1 + [H]; 4.090
C-N: [CH]=O + c1ccc(C2C[N]CCO2)cc1; 4.060
C-H: O=CN1CCO[C](c2ccccc2)C1 + [H]; 3.782

O=[N+]([O-])C1CN(CO)CCO1:

O-H: [O]CN1CCOC([N+](=O)[O-])C1 + [H]; 4.423
C-H: O=[N+]([O-])C1CN(CO)C[CH]O1 + [H]; 4.153
C-H: O=[N+]([O-])C1CN([CH]O)CCO1 + [H]; 4.087
C-H: O=[N+]([O-])C1CN(CO)[CH]CO1 + [H]; 3.954
C-O: [CH2]N1CCOC([N+](=O)[O-])C1 + [OH]; 3.828
C-N: O=[N+]([O-])C1C[N]CCO1 + [CH2]O; 3.495
C-N: O=[N+][O-] + OCN1C[CH]OCC1; 2.483

O=[N+]([O-])C1CN(Cl)CCO1:

C-H: O=[N+]([O-])C1CN(Cl)C[CH]O1 + [H]; 4.139
C-N: O=[N+][O-] + ClN1C[CH]OCC1; 2.386
Cl-N: O=[N+]([O-])C1C[N]CCO1 + [Cl]; 2.366

O=[N+]([O-])C1CN(S)CCO1:

C-H: O=[N+]([O-])C1CN(S)C[CH]O1 + [H]; 4.293
C-H: O=[N+]([O-])C1CN(S)[CH]CO1 + [H]; 4.141
S-H: O=[N+]([O-])C1CN([S])CCO1 + [H]; 3.138
N-S: O=[N+]([O-])C1C[N]CCO1 + [SH]; 2.733
C-N: O=[N+][O-] + SN1C[CH]OCC1; 2.575

O=[N+]([O-])C1CN(c2ccccc2)CCO1:

C-H: O=[N+]([O-])C1CN(c2cc[c]cc2)CCO1 + [H]; 4.925
C-H: O=[N+]([O-])C1CN(c2c[c]ccc2)CCO1 + [H]; 4.876
C-H: O=[N+]([O-])C1CN(c2[c]cccc2)CCO1 + [H]; 4.857
C-H: O=[N+]([O-])C1CN(c2ccccc2)C[CH]O1 + [H]; 4.291
C-N: O=[N+]([O-])C1C[N]CCO1 + [c]1ccccc1; 4.205
C-H: O=[N+]([O-])C1CN(c2ccccc2)[CH]CO1 + [H]; 4.081
C-H: O=[N+]([O-])[C]1CN(c2ccccc2)CCO1 + [H]; 4.066
C-H: O=[N+]([O-])C1[CH]N(c2ccccc2)CCO1 + [H]; 3.877
C-N: O=[N+][O-] + [CH]1CN(c2ccccc2)CCO1; 2.632